# Computed conformers (gas phase, atoms numbered as in the SMILES, hydrogens last, ±0.4 kJ/mol)

## C=C(C)[C@H](Cl)CCBr

conformer	shape	ΔE (kJ/mol)
1	C1-C2-C4-Cl5 -115°; C2-C4-C6-C7 -175°; C4-C6-C7-Br8 64°	0.0
2	C1-C2-C4-Cl5 -119°; C2-C4-C6-C7 -58°; C4-C6-C7-Br8 -65°	0.3
3	C1-C2-C4-Cl5 115°; C2-C4-C6-C7 -176°; C4-C6-C7-Br8 64°	2.6
4	C1-C2-C4-Cl5 -115°; C2-C4-C6-C7 -173°; C4-C6-C7-Br8 177°	3.6
5	C1-C2-C4-Cl5 -115°; C2-C4-C6-C7 -60°; C4-C6-C7-Br8 -177°	3.8

## NC(=O)Nc1cccs1

conformer	shape	ΔE (kJ/mol)
1	H10-N1-C2-O3 15°; N1-C2-N4-C5 11°; C2-N4-C5-C6 -76°	0.0
2	H10-N1-C2-O3 -165°; N1-C2-N4-C5 8°; C2-N4-C5-C6 -89°	0.2
3	H10-N1-C2-O3 -149°; N1-C2-N4-C5 177°; C2-N4-C5-C6 -177°	3.0
4	H10-N1-C2-O3 13°; N1-C2-N4-C5 -176°; C2-N4-C5-C6 -6°	7.0